Calculated heats of reaction (isolated molecules, 298.15 K, ±0.5 to 1 kcal/mol)

reaction                                                                                      type                                                 ΔH (kcal/mol)  Gibbs energy of reaction (kcal/mol)
N#CCCCC(=O)O = CCCC#N + carbon dioxide, O=C=O                                                 loss of carbon dioxide                               -6.2           -16.9
COC(=O)c1ncc(OC(C)=O)cn1 + methane, C = ethane, CC + COC(=O)c1ncc(OC=O)cn1                    exchange of groups with methane                      10.9           10.5
C#CCC(O)C(O)C=O + hydrogen, [H][H] = C=CCC(O)C(O)C=O                                          hydrogenation of the C#C bond to C=C                 -39.8          -31.1
C=CCOCC=CS(C)=O + hydrogen bromide, Br = CC(Br)COCC=CS(C)=O                                   addition of hydrogen bromide to the C=C bond         -19.6          -8.0
O=C(CCl)c1cccc(C(F)(F)F)c1 + hydroxylamine, NO = ON=C(CCl)c1cccc(C(F)(F)F)c1 + water, O       oxime formation                                      -10.0          -8.4
NNc1cc2cncnc2cc1Sc1ccccc1 + hydrogen peroxide, OO = NNc1cc2cncnc2cc1S(=O)c1ccccc1 + water, O  oxidation of the sulfur atom with hydrogen peroxide  -48.9          -47.1